## Conformers, computed (isolated molecules, atoms numbered as in the SMILES, hydrogens last, from a machine-learned potential, ±0.4 kJ/mol)

### COC[P@@H]C(F)(F)F

conformer	shape	energy above the lowest (kJ/mol)
1	C1-O2-C3-P4 178°; O2-C3-P4-C5 -61°; C3-P4-C5-F6 60°	0.00
2	C1-O2-C3-P4 -71°; O2-C3-P4-C5 115°; C3-P4-C5-F6 167°	0.72
3	C1-O2-C3-P4 -179°; O2-C3-P4-C5 -174°; C3-P4-C5-F6 170°	0.76
4	C1-O2-C3-P4 76°; O2-C3-P4-C5 88°; C3-P4-C5-F6 -74°	0.88
5	C1-O2-C3-P4 -79°; O2-C3-P4-C5 177°; C3-P4-C5-F6 166°	1.05

### COC[P@@H]CC(F)(F)F

conformer	shape	energy above the lowest (kJ/mol)
1	C1-O2-C3-P4 176°; O2-C3-P4-C5 -46°; C3-P4-C5-C6 -88°; P4-C5-C6-F7 177°	0.00
2	C1-O2-C3-P4 -178°; O2-C3-P4-C5 -49°; C3-P4-C5-C6 173°; P4-C5-C6-F7 -180°	3.00
3	C1-O2-C3-P4 -81°; O2-C3-P4-C5 -43°; C3-P4-C5-C6 -92°; P4-C5-C6-F7 175°	3.97
4	C1-O2-C3-P4 -76°; O2-C3-P4-C5 -41°; C3-P4-C5-C6 169°; P4-C5-C6-F7 180°	5.38
5	C1-O2-C3-P4 -178°; O2-C3-P4-C5 65°; C3-P4-C5-C6 58°; P4-C5-C6-F7 172°	6.15

### COC[P@@H]CC1CCC1

conformer	shape	energy above the lowest (kJ/mol)
1	C1-O2-C3-P4 178°; O2-C3-P4-C5 -45°; C3-P4-C5-C6 -78°; P4-C5-C6-C7 179°	0.00
2	C1-O2-C3-P4 -73°; O2-C3-P4-C5 -40°; C3-P4-C5-C6 161°; P4-C5-C6-C7 -175°	3.26
3	C1-O2-C3-P4 -179°; O2-C3-P4-C5 -61°; C3-P4-C5-C6 58°; P4-C5-C6-C7 62°	4.31
4	C1-O2-C3-P4 178°; O2-C3-P4-C5 69°; C3-P4-C5-C6 45°; P4-C5-C6-C7 168°	5.35
5	C1-O2-C3-P4 -76°; O2-C3-P4-C5 -49°; C3-P4-C5-C6 69°; P4-C5-C6-C7 170°	5.36

### COC[P@@H]C[C@H]1CO1

conformer	shape	energy above the lowest (kJ/mol)
1	C1-O2-C3-P4 176°; O2-C3-P4-C5 -48°; C3-P4-C5-C6 -86°; P4-C5-C6-C7 -38°	0.00
2	C1-O2-C3-P4 180°; O2-C3-P4-C5 -46°; C3-P4-C5-C6 -74°; P4-C5-C6-C7 95°	0.21
3	C1-O2-C3-P4 180°; O2-C3-P4-C5 -49°; C3-P4-C5-C6 76°; P4-C5-C6-C7 92°	2.30
4	C1-O2-C3-P4 179°; O2-C3-P4-C5 -51°; C3-P4-C5-C6 162°; P4-C5-C6-C7 86°	4.25
5	C1-O2-C3-P4 180°; O2-C3-P4-C5 -50°; C3-P4-C5-C6 172°; P4-C5-C6-C7 -144°	4.34

### COC[P@@H]CN(C)C

conformer	shape	energy above the lowest (kJ/mol)
1	C1-O2-C3-P4 175°; O2-C3-P4-C5 -52°; C3-P4-C5-N6 -79°; P4-C5-N6-C7 162°	0.00
2	C1-O2-C3-P4 180°; O2-C3-P4-C5 -41°; C3-P4-C5-N6 -96°; P4-C5-N6-C7 61°	6.04
3	C1-O2-C3-P4 -75°; O2-C3-P4-C5 -41°; C3-P4-C5-N6 177°; P4-C5-N6-C7 73°	7.00
4	C1-O2-C3-P4 -180°; O2-C3-P4-C5 -50°; C3-P4-C5-N6 -176°; P4-C5-N6-C7 63°	7.18
5	C1-O2-C3-P4 74°; O2-C3-P4-C5 77°; C3-P4-C5-N6 -115°; P4-C5-N6-C7 61°	11.28

### COC[P@@H]CS(C)(=O)=O

conformer	shape	energy above the lowest (kJ/mol)
1	C1-O2-C3-P4 171°; O2-C3-P4-C5 -44°; C3-P4-C5-S6 -86°; P4-C5-S6-C7 171°	0.00
2	C1-O2-C3-P4 -84°; O2-C3-P4-C5 -48°; C3-P4-C5-S6 -90°; P4-C5-S6-C7 -68°	0.76
3	C1-O2-C3-P4 167°; O2-C3-P4-C5 -78°; C3-P4-C5-S6 36°; P4-C5-S6-C7 56°	2.05
4	C1-O2-C3-P4 178°; O2-C3-P4-C5 171°; C3-P4-C5-S6 52°; P4-C5-S6-C7 170°	6.31
5	C1-O2-C3-P4 -178°; O2-C3-P4-C5 -48°; C3-P4-C5-S6 171°; P4-C5-S6-C7 -173°	6.98